Enthalpies of homolysis (calculated, isolated molecules, 298.15 K, ±0.02 eV)

**CC(C)c1csc(O)n1**

| bond | radicals formed | enthalpy of homolysis (eV) |
| --- | --- | --- |
| C-C | [CH3] (methyl radical) + C[CH]c1csc(O)n1 | 3.314 |
| O-H | CC(C)c1csc([O])n1 + [H] (hydrogen atom) | 3.408 |
| C-H | C[C](C)c1csc(O)n1 + [H] (hydrogen atom) | 3.697 |
| C-H | [CH2]C(C)c1csc(O)n1 + [H] (hydrogen atom) | 4.426 |
| C-C | C[CH]C (isopropyl radical) + Oc1n[c]cs1 | 4.569 |
| C-O | CC(C)c1cs[c]n1 + [OH] (hydroxyl radical) | 4.891 |
| C-H | CC(C)c1[c]sc(O)n1 + [H] (hydrogen atom) | 5.148 |

**CC(C)c1csc([N+](=O)[O-])n1**

| bond | radicals formed | enthalpy of homolysis (eV) |
| --- | --- | --- |
| C-N | CC(C)c1cs[c]n1 + O=[N+][O-] | 2.849 |
| C-C | [CH3] (methyl radical) + C[CH]c1csc([N+](=O)[O-])n1 | 3.391 |
| C-H | C[C](C)c1csc([N+](=O)[O-])n1 + [H] (hydrogen atom) | 3.749 |
| C-H | [CH2]C(C)c1csc([N+](=O)[O-])n1 + [H] (hydrogen atom) | 4.453 |
| C-C | C[CH]C (isopropyl radical) + O=[N+]([O-])c1n[c]cs1 | 4.628 |
| C-H | CC(C)c1[c]sc([N+](=O)[O-])n1 + [H] (hydrogen atom) | 5.127 |

**CC(C)c1nc(-c2ccccc2)cs1**

| bond | radicals formed | enthalpy of homolysis (eV) |
| --- | --- | --- |
| C-C | [CH3] (methyl radical) + C[CH]c1nc(-c2ccccc2)cs1 | 3.262 |
| C-H | C[C](C)c1nc(-c2ccccc2)cs1 + [H] (hydrogen atom) | 3.600 |
| C-H | [CH2]C(C)c1nc(-c2ccccc2)cs1 + [H] (hydrogen atom) | 4.417 |
| C-C | C[CH]C (isopropyl radical) + [c]1nc(-c2ccccc2)cs1 | 4.455 |
| C-H | CC(C)c1nc(-c2[c]cccc2)cs1 + [H] (hydrogen atom) | 4.854 |
| C-H | CC(C)c1nc(-c2c[c]ccc2)cs1 + [H] (hydrogen atom) | 4.879 |
| C-H | CC(C)c1nc(-c2cc[c]cc2)cs1 + [H] (hydrogen atom) | 4.897 |
| C-H | CC(C)c1nc(-c2ccccc2)[c]s1 + [H] (hydrogen atom) | 5.110 |
| C-C | CC(C)c1n[c]cs1 + [c]1ccccc1 (phenyl radical) | 5.255 |

**CC(C)c1nc(C#N)cs1**

| bond | radicals formed | enthalpy of homolysis (eV) |
| --- | --- | --- |
| C-C | [CH3] (methyl radical) + C[CH]c1nc(C#N)cs1 | 3.295 |
| C-H | C[C](C)c1nc(C#N)cs1 + [H] (hydrogen atom) | 3.617 |
| C-H | [CH2]C(C)c1nc(C#N)cs1 + [H] (hydrogen atom) | 4.418 |
| C-C | C[CH]C (isopropyl radical) + N#Cc1cs[c]n1 | 4.535 |
| C-H | CC(C)c1nc(C#N)[c]s1 + [H] (hydrogen atom) | 5.192 |
| C-C | CC(C)c1n[c]cs1 + [C]#N | 5.781 |

**CC(C)c1nc(C(F)(F)F)cs1**

| bond | radicals formed | enthalpy of homolysis (eV) |
| --- | --- | --- |
| C-C | [CH3] (methyl radical) + C[CH]c1nc(C(F)(F)F)cs1 | 3.296 |
| C-H | C[C](C)c1nc(C(F)(F)F)cs1 + [H] (hydrogen atom) | 3.619 |
| C-H | [CH2]C(C)c1nc(C(F)(F)F)cs1 + [H] (hydrogen atom) | 4.419 |
| C-C | C[CH]C (isopropyl radical) + FC(F)(F)c1cs[c]n1 | 4.527 |
| C-C | CC(C)c1n[c]cs1 + F[C](F)F | 4.825 |
| C-H | CC(C)c1nc(C(F)(F)F)[c]s1 + [H] (hydrogen atom) | 5.200 |
| C-F | CC(C)c1nc([C](F)F)cs1 + [F] (fluorine atom) | 5.231 |

**CC(C)c1nc(C(N)=O)cs1**

| bond | radicals formed | enthalpy of homolysis (eV) |
| --- | --- | --- |
| C-C | [CH3] (methyl radical) + C[CH]c1nc(C(N)=O)cs1 | 3.279 |
| C-H | C[C](C)c1nc(C(N)=O)cs1 + [H] (hydrogen atom) | 3.612 |
| C-H | [CH2]C(C)c1nc(C(N)=O)cs1 + [H] (hydrogen atom) | 4.416 |
| C-N | CC(C)c1nc([C]=O)cs1 + [NH2] (amino radical) | 4.486 |
| C-C | C[CH]C (isopropyl radical) + NC(=O)c1cs[c]n1 | 4.490 |
| C-C | CC(C)c1n[c]cs1 + N[C]=O | 4.601 |
| N-H | CC(C)c1nc(C([NH])=O)cs1 + [H] (hydrogen atom) | 5.024 |
| C-H | CC(C)c1nc(C(N)=O)[c]s1 + [H] (hydrogen atom) | 5.219 |